Conformers, calculated (gas phase, atoms numbered as in the SMILES, hydrogens last, ±0.004 eV)

CN[C@H]1CC[C@H](C)[C@H]([C@@H](OC)c2ncccc2NO)N1:

conformer	shape	ΔE (eV)
1	C1-N2-C3-C4 180°; C6-C8-C9-O10 55°; C8-C9-O10-C11 -167°; C8-C9-C12-N13 103°; C16-C17-N18-O19 29°; hydrogen bond N18-H···O10 2.00 Å	0.000
2	C1-N2-C3-C4 70°; C6-C8-C9-O10 61°; C8-C9-O10-C11 -173°; C8-C9-C12-N13 -85°; C16-C17-N18-O19 15°; N2 on C3 axial; C7 on C6 axial; C9 on C8 equatorial; hydrogen bond N18-H···N20 2.24 Å	0.039
3	C1-N2-C3-C4 176°; C6-C8-C9-O10 154°; C8-C9-O10-C11 -173°; C8-C9-C12-N13 108°; C16-C17-N18-O19 -31°; hydrogen bond N18-H···N20 1.99 Å	0.108
4	C1-N2-C3-C4 68°; C6-C8-C9-O10 -39°; C8-C9-O10-C11 -162°; C8-C9-C12-N13 -108°; C16-C17-N18-O19 12°; N2 on C3 equatorial; C7 on C6 equatorial; C9 on C8 axial	0.263

CN[C@H]1CC[C@H](C)[C@@H]([C@H](OC)c2ncccc2NO)N1:

conformer	shape	ΔE (eV)
1	C1-N2-C3-C4 70°; C6-C8-C9-O10 -164°; C8-C9-O10-C11 169°; C8-C9-C12-N13 -95°; C16-C17-N18-O19 32°; N2 on C3 equatorial; C7 on C6 equatorial; C9 on C8 equatorial; hydrogen bond N18-H···N20 2.21 Å	0.000
2	C1-N2-C3-C4 177°; C6-C8-C9-O10 164°; C8-C9-O10-C11 166°; C8-C9-C12-N13 -130°; C16-C17-N18-O19 -41°; N2 on C3 equatorial; C7 on C6 equatorial; C9 on C8 equatorial; hydrogen bond N18-H···N20 1.89 Å	0.012
3	C1-N2-C3-C4 68°; C6-C8-C9-O10 57°; C8-C9-O10-C11 150°; C8-C9-C12-N13 -69°; C16-C17-N18-O19 35°; N2 on C3 equatorial; C7 on C6 equatorial; C9 on C8 equatorial; hydrogen bond N18-H···O10 2.03 Å	0.137
4	C1-N2-C3-C4 67°; C6-C8-C9-O10 -90°; C8-C9-O10-C11 167°; C8-C9-C12-N13 -96°; C16-C17-N18-O19 37°; N2 on C3 equatorial; C7 on C6 equatorial; C9 on C8 equatorial; hydrogen bond N18-H···O10 2.18 Å	0.144
5	C1-N2-C3-C4 65°; C6-C8-C9-O10 19°; C8-C9-O10-C11 166°; C8-C9-C12-N13 107°; C16-C17-N18-O19 -24°; N2 on C3 equatorial; C7 on C6 equatorial; C9 on C8 equatorial; hydrogen bond N18-H···N20 2.24 Å	0.178

CN[C@H]1CC[C@H](C)[C@@H]([C@@H](OC)c2ncccc2NO)N1:

conformer	shape	ΔE (eV)
1	C1-N2-C3-C4 163°; C6-C8-C9-O10 75°; C8-C9-O10-C11 -173°; C8-C9-C12-N13 98°; C16-C17-N18-O19 -24°; N2 on C3 equatorial; C7 on C6 equatorial; C9 on C8 equatorial; hydrogen bond N18-H···N20 2.01 Å	0.000
2	C1-N2-C3-C4 -68°; C6-C8-C9-O10 75°; C8-C9-O10-C11 -172°; C8-C9-C12-N13 95°; C16-C17-N18-O19 -27°; N2 on C3 equatorial; C7 on C6 equatorial; C9 on C8 equatorial; hydrogen bond N18-H···N20 2.10 Å	0.195
3	C1-N2-C3-C4 176°; C6-C8-C9-O10 48°; C8-C9-O10-C11 74°; C8-C9-C12-N13 10°; C16-C17-N18-O19 134°; N2 on C3 equatorial; C7 on C6 equatorial; C9 on C8 equatorial; hydrogen bond O19-H···O10 1.88 Å; hydrogen bond N20-H···N13 2.13 Å	0.207
4	C1-N2-C3-C4 165°; C6-C8-C9-O10 -60°; C8-C9-O10-C11 -75°; C8-C9-C12-N13 -85°; C16-C17-N18-O19 16°; N2 on C3 equatorial; C7 on C6 equatorial; C9 on C8 equatorial; hydrogen bond N18-H···N20 2.17 Å	0.259
5	C1-N2-C3-C4 167°; C6-C8-C9-O10 59°; C8-C9-O10-C11 -171°; C8-C9-C12-N13 -97°; C16-C17-N18-O19 15°; N2 on C3 equatorial; C7 on C6 equatorial; C9 on C8 equatorial	0.281